Bond dissociation enthalpy by substituent, computed (gas phase, 298.15 K, ±0.02 eV)

substituent	molecule	product	bond dissociation enthalpy (eV)
dimethylamino	CCc1cc(N(C)C)n[nH]1	CCC1=CC(N(C)C)=N[N]1 + [H]	3.823
cyclopropyl	CCc1cc(C2CC2)n[nH]1	CCC1=CC(C2CC2)=N[N]1 + [H]	4.300
aminomethyl	CCc1cc(CN)n[nH]1	CCC1=CC(CN)=N[N]1 + [H]	4.431
fluoro	CCc1cc(F)n[nH]1	CCC1=CC(F)=N[N]1 + [H]	4.443
benzyl	CCc1cc(Cc2ccccc2)n[nH]1	CCC1=CC(Cc2ccccc2)=N[N]1 + [H]	4.465
hydroxymethyl	CCc1cc(CO)n[nH]1	CCC1=CC(CO)=N[N]1 + [H]	4.490
H	CCc1ccn[nH]1	CCC1=CC=N[N]1 + [H]	4.555
carbamoyl	CCc1cc(C(N)=O)n[nH]1	CCC1=CC(C(N)=O)=N[N]1 + [H]	4.563
methoxycarbonyl	CCc1cc(C(=O)OC)n[nH]1	CCC1=CC(C(=O)OC)=N[N]1 + [H]	4.617
methylsulfonyl	CCc1cc(S(C)(=O)=O)n[nH]1	CCC1=CC(S(C)(=O)=O)=N[N]1 + [H]	4.625
carboxy	CCc1cc(C(=O)O)n[nH]1	CCC1=CC(C(=O)O)=N[N]1 + [H]	4.640